**Geometry and vibrations, calculated (isolated molecules, Å, at the energy minimum)**

**C#CCC1=C[C@@H]1c1ccc([N+](=O)[O-])cc1, C12H9NO2**

Vibrational wavenumbers, cm⁻¹: 25, 28, 56, 66, 104, 131, 162, 244, 280, 295, 317, 334, 391, 420, 440, 498, 533, 582, 636, 654, 663, 665, 709, 724, 763, 784, 815, 852, 873, 879, 934, 939, 982, 986, 999, 1018, 1031, 1057, 1118, 1134, 1142, 1196, 1237, 1248, 1306, 1342, 1350, 1383, 1386, 1453, 1463, 1533, 1582, 1647, 1653, 1844, 2185, 3039, 3073, 3086, 3183, 3187, 3233, 3233, 3290, 3462
Zero-point energy: 465.7 kJ/mol
Entropy at 298.15 K (vibrations below 60 cm^-1 counted as 60): 489.4 J/(mol K)
Rotational constants (GHz): 1.659, 0.246, 0.226

24
C12H9NO2
C -0.256 -2.176 0.640
C 0.817 1.076 -0.992
C -0.195 1.314 -2.089
H -1.135 -2.785 0.780
C 2.050 -0.650 0.322
H -1.232 -0.660 -0.509
C -1.242 2.804 -0.108
O 2.093 -4.191 2.375
C 0.953 -2.581 1.185
C -0.418 1.937 -0.981
O -0.039 -4.449 2.099
H -0.473 1.048 -3.091
C -0.298 -0.988 -0.074
H 1.788 1.561 -1.065
C 0.851 -0.209 -0.241
H -4.323 4.017 -1.819
C 2.113 -1.838 1.036
H -1.505 2.245 0.792
N 1.007 -3.835 1.943
C -3.446 3.672 -1.331
H 3.033 -2.191 1.474
H 2.945 -0.055 0.197
H -0.638 3.651 0.225
C -2.453 3.283 -0.772

**CO/C(=C/Sc1cccnc1)c1c(CCO)cc(Cl)c(OC)c1Br, C17H17BrClNO3S**

Vibrational wavenumbers, cm⁻¹: 29, 38, 48, 67, 70, 79, 86, 102, 119, 129, 132, 148, 158, 164, 179, 182, 202, 210, 228, 234, 267, 271, 277, 308, 315, 333, 355, 401, 406, 428, 443, 459, 475, 519, 533, 545, 549, 578, 630, 645, 688, 702, 720, 742, 771, 787, 794, 801, 813, 865, 891, 912, 948, 950, 970, 999, 1004, 1028, 1040, 1054, 1059, 1087, 1127, 1129, 1136, 1157, 1180, 1180, 1202, 1210, 1215, 1218, 1234, 1246, 1265, 1266, 1294, 1305, 1350, 1356, 1378, 1398, 1422, 1440, 1448, 1466, 1475, 1481, 1498, 1502, 1502, 1503, 1509, 1516, 1527, 1578, 1608, 1619, 1628, 1648, 3011, 3023, 3031, 3032, 3067, 3078, 3093, 3107, 3159, 3162, 3167, 3184, 3190, 3209, 3210, 3223, 3688
Zero-point energy: 818.3 kJ/mol
Entropy at 298.15 K (vibrations below 60 cm^-1 counted as 60): 688.5 J/(mol K)
Rotational constants (GHz): 0.205, 0.190, 0.144

41
C17H17BrClNO3S
H 0.599 -2.344 2.892
C -1.592 2.268 -0.152
C 1.836 1.672 -0.131
H 4.114 2.003 -1.395
C -1.687 2.509 1.213
H -0.865 -3.249 2.536
C -0.078 -1.142 -1.807
C 1.286 0.836 -1.106
C -2.751 0.211 0.231
H 0.887 -0.091 2.608
H -0.979 -3.520 -2.661
H -1.257 -1.947 0.501
C 1.010 0.141 1.561
H -1.091 2.962 -0.813
N -2.805 0.412 1.547
Br 1.550 1.316 -2.907
S -2.047 0.740 -2.386
O 2.453 2.834 -0.468
H 0.061 -2.786 -3.909
H 0.690 -4.102 -2.888
H -3.198 -0.702 -0.143
Cl 2.295 2.340 2.437
H -1.618 -1.464 -3.211
O -1.093 -1.298 3.187
C 0.044 -3.231 -2.913
H -1.272 3.407 1.649
C -2.278 1.549 2.020
C 0.573 -0.313 -0.765
C 0.459 -0.684 0.588
C 3.870 2.704 -0.597
C 1.676 1.305 1.203
O 0.565 -2.332 -1.950
C -0.390 -2.268 2.437
H 4.309 2.369 0.343
C -2.128 1.088 -0.656
C -0.261 -1.960 0.954
H -1.874 -1.011 2.695
H 0.261 -2.797 0.486
H -2.323 1.681 3.093
H 4.244 3.691 -0.847
C -1.195 -0.800 -2.474